Calculated positions (Å) and forces (kJ/mol/Å, ±0.9), distorted molecules. Atoms in the order of the SMILES, hydrogens last

# CC(=O)[C@](N)(C#N)CP(C)C

Energy above the relaxed shape: 14.0 kJ/mol

C1: at (-0.131, -2.652, -0.518); force (-2.4, 0.7, 1.9)
C2: at (0.933, -1.864, 0.188); force (0.2, -0.4, 0.4)
O3: at (2.108, -2.121, 0.105); force (0.4, -0.2, 0.3)
C4: at (0.473, -0.693, 1.099); force (1.3, -6.1, -5.4)
N5: at (1.639, 0.092, 1.447); force (-3.0, 2.2, 1.5)
C6: at (-0.160, -1.335, 2.277); force (3.4, 3.3, -5.0)
N7: at (-0.659, -1.820, 3.202); force (-2.6, -2.3, 4.9)
C8: at (-0.578, 0.189, 0.408); force (83.4, -249.0, -207.6)
P9: at (0.024, 0.888, -1.202); force (2.2, -4.6, -5.6)
C10: at (-1.605, 1.473, -1.819); force (1.2, 0.3, -1.3)
C11: at (0.721, 2.492, -0.659); force (-4.3, 3.3, 1.9)
H12: at (-0.492, -2.076, -1.370); force (0.0, 0.2, -0.2)
H13: at (-0.975, -2.852, 0.142); force (1.5, 0.1, -1.3)
H14: at (0.297, -3.583, -0.875); force (0.6, -0.6, 0.1)
H15: at (1.507, 0.571, 2.327); force (0.6, -0.2, -0.3)
H16: at (2.444, -0.518, 1.515); force (1.9, -1.1, -0.2)
H17: at (-0.845, 0.925, 1.039); force (-90.6, 258.6, 218.2)
H18: at (-1.475, -0.399, 0.203); force (4.4, -3.0, -4.1)
H19: at (-2.131, 2.075, -1.077); force (-1.4, 0.5, 0.5)
H20: at (-2.227, 0.622, -2.094); force (0.2, 0.4, 0.3)
H21: at (-1.449, 2.076, -2.713); force (-0.2, -0.3, 0.7)
H22: at (0.940, 3.096, -1.540); force (-0.2, -1.0, 0.4)
H23: at (1.644, 2.314, -0.115); force (2.0, -0.4, 0.6)
H24: at (0.023, 3.041, -0.022); force (1.5, -0.5, -0.7)

# C=C[C@H]1C[C@H]1C#CC

Energy above the relaxed shape: 411.6 kJ/mol

C1: at (1.676, -2.363, 0.460); force (237.0, -629.5, 547.8)
C2: at (0.880, -1.544, 0.089); force (-874.8, 775.7, -541.2)
C3: at (1.080, -0.605, -1.095); force (746.6, -42.5, 449.2)
C4: at (0.177, -0.210, -2.010); force (-295.9, 164.1, -486.9)
C5: at (0.476, 0.887, -0.871); force (430.2, -134.4, -587.8)
C6: at (-0.515, 1.194, 0.000); force (544.8, -293.0, -632.5)
C7: at (-1.121, 1.602, 0.848); force (-974.6, 358.0, 1043.7)
C8: at (-2.297, 1.885, 1.909); force (681.7, 16.9, 53.4)
H9: at (2.568, -2.528, 0.068); force (375.8, -54.1, -148.0)
H10: at (1.333, -2.953, 1.295); force (51.2, -53.6, 13.8)
H11: at (-0.222, -1.476, 0.411); force (179.8, -13.5, 13.5)
H12: at (2.388, -0.604, -1.461); force (-394.4, 11.4, 113.0)
H13: at (-0.804, -0.678, -1.907); force (4.8, 30.8, -31.2)
H14: at (0.546, -0.087, -3.144); force (-106.8, 4.2, 266.9)
H15: at (1.212, 1.682, -1.347); force (-177.4, -144.8, 147.9)
H16: at (-2.282, 1.125, 2.701); force (-32.2, 10.4, -60.9)
H17: at (-1.911, 2.817, 2.371); force (-63.1, -38.4, 5.7)
H18: at (-3.150, 2.087, 1.438); force (-332.9, 32.2, -166.3)

# CC(=O)O/C=C/C=C/C=C/O

Energy above the relaxed shape: 403.7 kJ/mol

C1: at (1.030, -0.364, 4.962); force (1159.6, 337.5, -275.1)
C2: at (1.237, 0.462, 3.596); force (24.4, 433.0, -17.1)
O3: at (1.748, 1.636, 3.433); force (-169.9, -514.0, 98.8)
O4: at (0.559, -0.135, 2.542); force (50.3, -134.1, 300.6)
C5: at (0.554, 0.413, 1.358); force (-295.1, -314.9, -586.8)
C6: at (-0.111, -0.323, 0.135); force (274.1, 31.2, 1191.9)
C7: at (-0.140, 0.316, -0.992); force (19.3, 214.5, -453.0)
C8: at (-0.710, -0.318, -2.065); force (-7.4, -43.5, 227.9)
C9: at (-0.746, 0.274, -3.293); force (-350.2, -605.2, -362.6)
C10: at (-1.297, -0.439, -4.361); force (-55.2, 11.0, 26.9)
O11: at (-1.485, -0.087, -5.709); force (205.8, 296.1, 196.1)
H12: at (1.687, -1.234, 4.769); force (-107.1, -11.5, 40.5)
H13: at (1.643, 0.256, 5.751); force (-158.9, -106.0, -134.3)
H14: at (0.125, -0.453, 5.124); force (-819.1, -132.9, 164.6)
H15: at (1.009, 1.312, 1.227); force (124.8, 237.8, -19.9)
H16: at (-0.551, -1.216, 0.630); force (-4.3, 24.0, -167.8)
H17: at (0.381, 1.316, -1.058); force (-71.0, -117.3, -12.5)
H18: at (-1.170, -1.290, -1.799); force (25.6, 60.2, -76.7)
H19: at (-0.364, 1.138, -3.441); force (251.6, 556.7, -82.4)
H20: at (-1.799, -1.394, -4.165); force (39.3, 31.7, -10.0)
H21: at (-1.029, 0.851, -5.728); force (-136.6, -254.4, -49.4)